Bond dissociation enthalpy by substituent (computed, gas phase, 298.15 K, ±0.02 eV)

substituent,molecule,product,bond dissociation enthalpy (eV)
cyclopropyl,CS(=O)(=O)CCCC1CC1,CS(=O)(=O)CC[CH]C1CC1 + [H],4.217
dimethoxyphosphoryl,COP(=O)(CCCS(C)(=O)=O)OC,COP(=O)([CH]CCS(C)(=O)=O)OC + [H],4.288
ethyl,CCCCCS(C)(=O)=O,CC[CH]CCS(C)(=O)=O + [H],4.304
cyanomethyl,CS(=O)(=O)CCCCC#N,CS(=O)(=O)CC[CH]CC#N + [H],4.333
H,CCCS(C)(=O)=O,[CH2]CCS(C)(=O)=O + [H],4.416

substituent,molecule,product,bond dissociation enthalpy (eV)
hydroxy,CC(=O)CCCCO,[CH2]CCC(C)=O + [CH2]O,3.843
tert-butyl,CC(=O)CCCCC(C)(C)C,[CH2]CCC(C)=O + [CH2]C(C)(C)C,3.855
ethyl,CCCCCCC(C)=O,[CH2]CC + [CH2]CCC(C)=O,3.857
nitro,CC(=O)CCCC[N+](=O)[O-],[CH2]CCC(C)=O + [CH2][N+](=O)[O-],3.973
methylsulfonyl,CC(=O)CCCCS(C)(=O)=O,[CH2]CCC(C)=O + [CH2]S(C)(=O)=O,4.095

substituent,molecule,product,bond dissociation enthalpy (eV)
methoxy,COCCCC(=O)O,CO[CH]CCC(=O)O + [H],4.124
nitro,O=C(O)CCC[N+](=O)[O-],O=C(O)CC[CH][N+](=O)[O-] + [H],4.193
methylsulfinyl,CS(=O)CCCC(=O)O,CS(=O)[CH]CCC(=O)O + [H],4.294
methoxymethyl,COCCCCC(=O)O,COC[CH]CCC(=O)O + [H],4.338
trifluoromethyl,O=C(O)CCCC(F)(F)F,O=C(O)CC[CH]C(F)(F)F + [H],4.422